Vibrations (calculated, isolated molecules, harmonic)

**CP(C)[C@H](N)CN, C4H13N2P**

Frequencies (harmonic, cm-1): 64, 114, 154, 190, 202, 229, 243, 265, 283, 311, 341, 383, 472, 687, 727, 749, 825, 862, 870, 890, 910, 939, 964, 1009, 1072, 1113, 1171, 1217, 1252, 1314, 1325, 1340, 1390, 1436, 1466, 1472, 1477, 1486, 1515, 1644, 1653, 2966, 3022, 3025, 3032, 3074, 3112, 3112, 3126, 3130, 3483, 3503, 3583, 3592
Zero-point energy: 4.822 eV
Entropy at 298.15 K (vibrations below 60 cm^-1 counted as 60): 405.3 J/(mol K)
Rotational constants (GHz): 3.294, 1.384, 1.089

**C[C@H](C[Si](C)(C)C)OC(=O)CC(C)(C)C, C12H26O2Si**

Frequencies (harmonic, cm-1): 20, 27, 41, 53, 62, 94, 128, 141, 152, 164, 171, 186, 198, 203, 211, 227, 233, 240, 253, 271, 284, 294, 309, 335, 383, 395, 424, 441, 451, 478, 615, 636, 675, 682, 696, 706, 714, 738, 776, 799, 815, 850, 862, 877, 886, 926, 931, 950, 955, 956, 966, 990, 1023, 1059, 1070, 1092, 1153, 1163, 1230, 1236, 1245, 1273, 1285, 1285, 1289, 1296, 1322, 1359, 1381, 1392, 1404, 1409, 1411, 1434, 1450, 1457, 1460, 1461, 1469, 1472, 1477, 1480, 1486, 1490, 1492, 1494, 1506, 1512, 1515, 1522, 1779, 3016, 3024, 3024, 3024, 3027, 3028, 3032, 3040, 3055, 3062, 3084, 3100, 3102, 3104, 3104, 3105, 3106, 3107, 3108, 3108, 3110, 3114, 3122, 3124, 3126, 3131
Zero-point energy: 9.812 eV
Entropy at 298.15 K (vibrations below 60 cm^-1 counted as 60): 620.2 J/(mol K)
Rotational constants (GHz): 0.920, 0.267, 0.248